# Isomers (computed, gas phase, 298.15 K)

## C8H11NO2S2 (±0.02 eV)

| isomer | enthalpy above the lowest of these (eV) |
| --- | --- |
| NS(=O)(=O)[C@H]1CCc2cscc2C1 | 0.000 |
| CSc1cc(S(C)(=O)=O)ccc1N | 0.229 |
| CSCNS(=O)(=O)c1ccccc1 | 0.590 |

## C10H12N4O (±0.011 eV)

| isomer | enthalpy above the lowest of these (eV) |
| --- | --- |
| N#C[C@H]1CNc2oc3c(c21)[C@H](NN)CC3 | 0.000 |
| N#C[C@H]1CNc2oc3c(c21)[C@@H](NN)CC3 | 0.072 |

## C12H21NO (±0.03 eV)

| isomer | enthalpy above the lowest of these (eV) |
| --- | --- |
| CC(=O)N[C@@]12CCCC[C@H]1CCCC2 | 0.000 |
| C=C[C@H](N/C=C\CC(C)=O)C(C)(C)C | 2.156 |

## C5H8O4 (±0.008 eV)

| isomer | enthalpy above the lowest of these (eV) |
| --- | --- |
| O=C[C@H](O)[C@H](O)[C@@H]1CO1 | 0.000 |
| O=C[C@H](O)[C@H](O)[C@H]1CO1 | 0.008 |
| O=C[C@H](O)[C@@H](O)[C@@H]1CO1 | 0.032 |
| O=C[C@H](O)[C@@H](O)[C@H]1CO1 | 0.041 |

## C10H20N4O3S2Si (±0.04 eV)

| isomer | enthalpy above the lowest of these (eV) |
| --- | --- |
| C[Si](C)(CS)c1n[nH]c2c1CN[C@H](S(N)(=O)=O)[C@H]2CO | 0.000 |
| C[Si](C)(C)[C@H](NS(=O)(=O)c1ncno1)S[C@@H]1CC[C@H]1N | 1.819 |

## C9H13NO (±0.009 eV)

| isomer | enthalpy above the lowest of these (eV) |
| --- | --- |
| C=C(C)[C@H]1C(=O)N[C@@H]1C(=C)C | 0.000 |
| C=C(C)[C@H]1C(=O)N[C@H]1C(=C)C | 0.036 |